Computed bond dissociation enthalpies (gas phase, 298.15 K, some bonds left out, ±0.02 eV)

CSC1CCCC(c2ccccc2)N1

bond: radicals formed | bond dissociation enthalpy (eV)
C-H: CSC1CCCC(c2cc[c]cc2)N1 + hydrogen atom, [H] | 4.891
C-H: CSC1CCCC(c2[c]cccc2)N1 + hydrogen atom, [H] | 4.881
C-H: CSC1CCCC(c2c[c]ccc2)N1 + hydrogen atom, [H] | 4.880
C-H: CSC1CC[CH]C(c2ccccc2)N1 + hydrogen atom, [H] | 4.379
C-H: CSC1[CH]CCC(c2ccccc2)N1 + hydrogen atom, [H] | 4.302
C-H: CSC1C[CH]CC(c2ccccc2)N1 + hydrogen atom, [H] | 4.297
C-C: CSC1CCC[CH]N1 + phenyl radical, [c]1ccccc1 | 4.196
N-H: CSC1CCCC(c2ccccc2)[N]1 + hydrogen atom, [H] | 4.181
C-H: [CH2]SC1CCCC(c2ccccc2)N1 + hydrogen atom, [H] | 4.080
C-H: CS[C]1CCCC(c2ccccc2)N1 + hydrogen atom, [H] | 3.835
C-H: CSC1CCC[C](c2ccccc2)N1 + hydrogen atom, [H] | 3.592
C-S: methyl radical, [CH3] + [S]C1CCCC(c2ccccc2)N1 | 3.181
C-S: C[S] + [CH]1CCCC(c2ccccc2)N1 | 2.920

ClC1CCCC(Br)N1

N-H: ClC1CCCC(Br)[N]1 + hydrogen atom, [H] | 4.377
C-H: ClC1C[CH]CC(Br)N1 + hydrogen atom, [H] | 4.332
C-H: ClC1[CH]CCC(Br)N1 + hydrogen atom, [H] | 4.265
C-H: ClC1CCC[C](Br)N1 + hydrogen atom, [H] | 4.078
C-H: Cl[C]1CCCC(Br)N1 + hydrogen atom, [H] | 4.012
C-Cl: chlorine atom, [Cl] + BrC1CCC[CH]N1 | 3.450
C-Br: ClC1CCC[CH]N1 + bromine atom, [Br] | 2.885